Calculated conformers of C=C(/C=C\C1CC1)P(C)C (isolated molecules, atoms numbered as in the SMILES, hydrogens last, from a machine-learned potential, ±0.1 kcal/mol)

conformer: shape | ΔE (kcal/mol)
- 1: C1-C2-C3-C4 51°; C3-C4-C5-C6 -139°; C1-C2-P8-C9 -15° | 0.00
- 2: C1-C2-C3-C4 161°; C3-C4-C5-C6 139°; C1-C2-P8-C9 18° | 0.18
- 3: C1-C2-C3-C4 -54°; C3-C4-C5-C6 -151°; C1-C2-P8-C9 -123° | 0.28
- 4: C1-C2-C3-C4 44°; C3-C4-C5-C6 48°; C1-C2-P8-C9 122° | 2.40